Distorted molecules: calculated forces (eV/Å, ±0.009) and positions (Å); atoms in the order of the SMILES, hydrogens last

**N#Cc1ccc([C@@H](CN)CC=O)cc1**

Energy above the relaxed shape: 0.56 eV

atom Fx Fy Fz x y z
N1 0.82 -4.36 0.41 -1.58 5.64 -1.11
C2 -0.76 4.48 -0.24 -1.34 4.47 -0.96
C3 0.90 -0.15 -0.18 -1.01 3.11 -0.65
C4 -0.35 1.02 -0.29 -1.96 2.11 -0.73
C5 0.48 -1.55 0.19 -1.65 0.81 -0.47
C6 -1.11 1.82 0.30 -0.35 0.41 -0.12
C7 0.64 -0.76 0.70 -0.04 -1.00 0.18
C8 2.26 -0.15 0.69 0.78 -1.56 -0.96
N9 2.06 1.15 -0.79 1.24 -2.92 -0.64
C10 -1.55 0.31 -0.11 0.72 -1.22 1.53
C11 -3.65 0.20 -2.04 0.56 -2.62 2.06
O12 1.80 0.96 0.44 -0.47 -3.28 1.90
C13 2.81 -1.43 0.37 0.57 1.45 0.00
C14 -1.34 0.85 0.04 0.32 2.76 -0.30
H15 -0.33 -0.03 0.00 -2.96 2.39 -1.03
H16 -0.01 0.03 -0.03 -2.43 0.06 -0.53
H17 -0.31 -0.15 0.01 -0.96 -1.55 0.25
H18 -1.13 -0.58 0.04 1.73 -0.94 -1.06
H19 -0.65 0.14 -0.81 0.27 -1.50 -1.89
H20 -1.23 -1.07 -0.05 0.52 -3.56 -0.55
H21 -0.84 0.11 0.70 1.93 -3.23 -1.34
H22 0.76 0.22 -0.02 1.75 -0.97 1.44
H23 0.37 -0.23 -0.28 0.25 -0.56 2.28
H24 1.82 -1.07 1.37 1.36 -2.99 2.60
H25 -1.53 0.20 -0.33 1.64 1.21 0.30
H26 0.05 0.03 -0.11 1.07 3.52 -0.18

**CC(=O)OOC(=O)CBr**

Energy above the relaxed shape: 0.23 eV

atom Fx Fy Fz x y z
C1 0.02 0.00 0.03 0.95 1.87 1.87
C2 0.01 -0.03 -0.01 0.68 0.58 1.17
O3 0.01 0.03 -0.01 0.27 -0.44 1.62
O4 0.03 0.01 0.05 0.97 0.76 -0.17
O5 -0.01 0.09 0.12 0.68 -0.43 -0.90
C6 0.44 -0.33 -0.68 -0.67 -0.55 -1.09
O7 -0.02 -0.33 -0.03 -1.48 0.25 -0.76
C8 -3.87 0.79 3.95 -0.82 -1.91 -1.81
Br9 0.45 -0.05 -0.03 -2.58 -1.98 -2.64
H10 -0.01 0.01 0.00 0.19 2.59 1.58
H11 -0.02 -0.01 -0.01 1.92 2.27 1.59
H12 0.00 0.01 -0.02 0.91 1.70 2.94
H13 2.68 -0.66 -2.50 -0.10 -2.09 -2.48
H14 0.28 0.46 -0.86 -0.86 -2.66 -0.99

**CC(C)(C)C[C@@H](C(=O)O)c1cccs1**

Energy above the relaxed shape: 1.71 eV

atom Fx Fy Fz x y z
C1 0.39 -1.05 0.49 -1.11 -2.74 0.83
C2 -2.17 -0.55 -0.86 -0.72 -1.28 1.18
C3 -0.23 3.09 0.71 0.32 -1.30 2.28
C4 4.13 0.93 -1.32 -2.11 -0.59 1.68
C5 0.50 -1.84 -1.66 -0.25 -0.61 -0.14
C6 2.57 -1.77 2.20 0.26 0.81 -0.10
C7 -5.68 -1.92 -4.65 1.76 0.80 0.53
O8 2.97 -2.50 -0.39 2.55 0.04 0.15
O9 2.77 4.19 4.55 1.91 1.80 1.24
C10 0.25 0.21 -0.07 0.36 1.44 -1.42
C11 -0.12 -0.36 0.16 1.23 1.23 -2.45
C12 3.98 -2.08 -2.73 0.87 2.03 -3.56
C13 -4.07 3.50 0.61 -0.17 2.79 -3.40
S14 -0.75 0.59 -0.61 -0.78 2.62 -1.78
H15 -1.40 0.93 0.41 -0.19 -3.35 0.50
H16 0.54 0.47 -1.19 -1.53 -3.23 1.77
H17 0.73 0.08 0.52 -1.90 -2.79 0.05
H18 0.67 -0.47 -0.37 1.27 -1.67 1.97
H19 -0.13 -1.80 -0.20 0.50 -0.18 2.58
H20 -0.18 -0.12 -0.06 0.00 -1.81 3.18
H21 -0.78 -0.50 0.08 -1.80 0.46 1.90
H22 -0.93 -0.62 1.29 -2.38 -1.10 2.55
H23 -0.82 -0.01 -0.25 -2.77 -0.64 0.85
H24 0.63 -0.41 0.98 -1.09 -0.58 -0.91
H25 -1.42 1.49 0.79 0.57 -1.32 -0.61
H26 -0.62 0.97 0.17 -0.33 1.33 0.61
H27 -1.07 0.56 -0.29 2.85 1.73 1.58
H28 -0.06 0.12 0.03 2.04 0.51 -2.43
H29 -0.73 0.07 1.20 1.45 2.00 -4.53
H30 1.02 -1.16 0.44 -0.71 3.56 -4.01